Tautomers (calculated, gas phase, 298.15 K, machine-learned potential, ±0.5 kcal/mol):

tautomer A: tautomer B, ΔH (A to B) (kcal/mol), ΔG (A to B) (kcal/mol)
C=CCC(=O)NCC1CC1: C=CCC(O)=NCC1CC1, 13.7, 14.2
C=CCC(=O)NCC1CC1: C=CC=C(O)NCC1CC1, 19.0, 19.1
CC(C)(C)CC(=O)OCCN: CC(C)(C)C=C(O)OCCN, 26.3, 26.8
CCC(=O)N(C)CC=O: CCC(=O)N(C)C=CO, 3.8, 4.4
CCC(=O)N(C)CC=O: CC=C(O)N(C)CC=O, 24.5, 24.8
CCC(=O)N(C)CC=O: CC=C(O)N(C)C=CO, 29.1, 29.4
COC(=O)C(c1cocn1)C(F)(F)F: COC(O)=C(c1cocn1)C(F)(F)F, 14.3, 14.9
[N-]=[N+]=NC(=O)CCl: [N-]=[N+]=NC(O)=CCl, 15.5, 15.8
Oc1cc2ccccc2o1: O=C1Cc2ccccc2O1, -13.7, -13.6